Calculated positions (Å) and forces (eV/Å, ±0.009), distorted molecules. Atoms in the order of the SMILES, hydrogens last

N#Cc1ccc([C@@](N)(C#N)CC(=O)O)cc1:

Energy above the relaxed shape: 0.647 eV

25
positions, forces
N -3.931 -1.307 4.053 1.609 0.534 -1.151
C -3.058 -1.017 3.317 -3.104 -0.949 2.221
C -2.097 -0.704 2.369 3.019 -0.926 -1.462
C -1.985 0.585 1.846 0.170 0.891 -0.291
C -0.943 0.917 0.928 -1.915 -1.485 2.210
C -0.032 -0.067 0.596 0.919 1.179 -1.455
C 1.019 0.335 -0.461 0.015 -0.059 0.959
N 1.426 1.721 -0.226 0.873 -0.016 -2.193
C 2.151 -0.599 -0.371 -2.706 2.380 -0.233
N 3.002 -1.330 -0.293 3.105 -2.637 0.281
C 0.394 0.182 -1.828 -1.707 -0.344 -0.740
C 1.290 0.502 -2.985 0.112 0.167 -0.525
O 2.356 1.052 -2.907 0.204 0.053 0.116
O 0.757 0.134 -4.168 0.946 0.285 -0.736
C -0.077 -1.340 1.083 -3.000 -0.789 2.440
C -1.116 -1.711 2.009 0.171 4.213 -1.876
H -2.711 1.347 2.212 0.724 -0.601 -0.546
H -0.868 1.912 0.604 0.238 0.963 -0.608
H 2.159 1.914 -0.968 -1.061 -0.015 1.363
H 1.841 1.811 0.680 0.304 -0.001 0.396
H -0.023 -0.849 -1.982 0.441 0.851 0.256
H -0.489 0.867 -1.878 0.662 -0.447 -0.026
H 1.423 0.384 -4.875 -1.035 -0.337 1.215
H 0.595 -2.097 0.830 1.162 -0.791 -0.526
H -1.166 -2.658 2.393 -0.146 -2.121 0.911

COCC(COC)OC(C)=O:

Energy above the relaxed shape: 0.487 eV

25
positions, forces
C 2.894 0.380 0.941 1.664 -0.144 -0.453
O 1.565 0.018 0.778 -0.625 0.739 -0.607
C 1.032 0.600 -0.425 0.022 -3.664 0.806
C -0.396 0.157 -0.564 -0.723 2.268 1.482
C -0.647 -1.283 -0.468 1.803 -1.715 -0.402
O 0.052 -1.877 -1.587 -0.634 0.553 0.352
C -0.077 -3.279 -1.589 0.804 0.377 1.249
O -1.202 0.736 0.576 0.815 -0.734 -1.039
C -1.548 2.014 0.449 0.654 1.191 -2.373
C -2.356 2.440 1.595 0.153 0.611 2.000
O -1.261 2.729 -0.521 -0.351 -1.356 1.676
H 3.096 1.474 0.930 -0.509 -0.403 0.337
H 3.212 -0.072 1.894 0.104 0.341 -0.456
H 3.556 0.006 0.094 -0.738 0.007 0.871
H 1.568 0.153 -1.251 0.260 0.047 -0.521
H 1.126 1.619 -0.437 0.155 2.626 0.094
H -0.775 0.614 -1.455 -0.366 0.011 -0.611
H -0.217 -1.678 0.473 -0.307 0.137 -0.329
H -1.679 -1.531 -0.538 -0.980 -0.033 0.063
H -1.106 -3.608 -1.625 -0.357 -0.076 -0.018
H 0.473 -3.639 -2.429 0.203 -0.274 -0.632
H 0.420 -3.652 -0.672 -0.408 -0.215 -0.322
H -1.780 2.241 2.552 -0.754 0.131 -1.092
H -3.279 1.870 1.627 -0.040 -0.138 0.085
H -2.599 3.505 1.555 0.152 -0.285 -0.162

CC(=O)O[C@@H](C[SiH3])c1ccc(C)cc1:

Energy above the relaxed shape: 2.878 eV

30
positions, forces
C -4.055 -0.177 -0.884 -3.211 -0.994 -1.620
C -2.980 0.595 -0.300 -3.880 -20.486 4.976
O -2.590 1.539 -0.501 7.029 20.662 -4.182
O -2.218 -0.350 0.495 -0.678 -0.255 0.969
C -1.012 0.114 1.163 -0.023 -0.033 -2.230
C -0.723 -0.784 2.348 -1.497 0.864 0.659
Si 0.798 -0.227 3.245 1.234 0.472 -0.233
C 0.111 0.076 0.058 -1.053 5.486 3.361
C 0.792 1.339 -0.195 -1.391 -3.652 0.520
C 1.824 1.252 -1.073 1.385 4.379 0.301
C 2.262 0.157 -1.668 -0.025 -4.666 -2.835
C 3.372 0.085 -2.739 0.653 2.203 2.536
C 1.492 -1.019 -1.465 1.865 0.541 -0.053
C 0.491 -1.036 -0.549 -1.662 -3.211 -0.615
H -4.699 0.584 -1.402 0.489 -0.980 0.071
H -4.727 -0.692 -0.157 0.854 0.413 -0.348
H -3.699 -0.985 -1.616 -0.272 1.427 1.083
H -1.182 1.156 1.497 0.253 -0.410 -0.228
H -0.646 -1.820 2.031 -0.045 -0.126 0.075
H -1.598 -0.663 3.078 1.068 -0.431 -0.943
H 2.058 -0.565 2.473 -0.563 0.133 0.325
H 0.844 1.258 3.534 -0.230 -0.555 -0.251
H 0.847 -0.901 4.529 0.046 -0.267 0.459
H 0.540 2.214 0.337 -0.308 0.769 0.272
H 2.409 2.149 -1.301 -0.274 0.056 0.201
H 3.004 0.255 -3.721 -0.382 0.032 -0.771
H 4.112 0.928 -2.487 -0.854 -1.237 -0.576
H 3.888 -0.851 -2.664 0.240 -0.454 -0.119
H 1.786 -1.959 -1.862 0.312 -0.503 -0.724
H -0.138 -1.955 -0.395 0.919 0.822 -0.077

COCC[C@@](N)(O)C(C)(C)C:

Energy above the relaxed shape: 0.725 eV

30
positions, forces
C -0.888 -0.762 3.906 1.692 3.351 -1.528
O -0.410 -0.814 2.541 -0.159 -0.253 1.312
C -1.457 -0.630 1.623 -0.662 1.095 0.140
C -0.910 -0.751 0.240 -0.658 1.738 -1.254
C 0.263 0.194 -0.099 0.021 0.569 2.182
N -0.031 1.554 0.480 -0.042 -1.235 -3.759
O 1.434 -0.338 0.562 0.974 0.791 -3.813
C 0.592 0.264 -1.579 1.237 0.184 -0.959
C 0.951 -1.152 -2.128 -3.214 1.508 -0.608
C 1.884 1.147 -1.813 -2.113 0.442 1.045
C -0.559 0.881 -2.401 0.540 -1.197 0.741
H -1.592 -1.469 4.088 -2.067 -2.258 0.417
H -0.030 -0.892 4.538 0.309 -0.054 0.269
H -1.342 0.254 4.084 0.425 -0.887 -0.031
H -2.244 -1.364 1.768 -0.142 -0.318 0.129
H -1.940 0.372 1.786 0.406 -0.651 -0.132
H -1.714 -0.527 -0.485 0.125 -0.105 0.484
H -0.615 -1.740 0.052 0.564 -1.371 -0.163
H -0.135 1.449 1.433 0.157 0.062 2.280
H 0.754 2.129 0.215 0.016 0.190 0.563
H 1.197 -0.534 1.413 -1.000 -0.757 3.258
H 0.019 -1.761 -2.096 0.702 0.102 -0.061
H 1.703 -1.616 -1.596 1.600 -0.851 0.989
H 1.185 -0.995 -3.169 0.335 -0.278 -0.339
H 1.665 2.202 -1.582 0.046 -0.229 -0.224
H 2.667 0.851 -1.158 0.753 -0.457 0.294
H 2.143 1.085 -2.840 0.428 -0.086 -0.848
H -1.415 0.228 -2.422 -0.451 -0.294 0.148
H -0.280 0.993 -3.422 0.472 0.282 -0.800
H -0.846 1.806 -1.975 -0.295 0.968 0.270

O=C(/C=C\CCc1ccccc1)OO:

Energy above the relaxed shape: 4.058 eV

26
positions, forces
O 1.001 -1.453 1.958 -0.052 -1.502 0.197
C 1.849 -2.248 1.575 2.618 1.822 -1.017
C 2.506 -2.225 0.235 -7.370 2.972 -1.474
C 1.782 -1.725 -0.870 0.504 0.497 2.989
C 0.448 -0.947 -0.952 3.866 -1.850 2.098
C 0.631 0.472 -0.560 0.347 1.971 -7.239
C -0.639 1.190 -0.718 -3.150 1.689 4.099
C -1.500 1.222 0.534 10.010 -5.176 -0.458
C -2.619 1.784 0.617 -5.139 4.860 -3.904
C -3.179 2.600 -0.485 3.992 -2.211 -1.079
C -2.323 2.639 -1.706 -4.177 0.174 2.925
C -1.130 1.960 -1.753 2.204 -1.236 -1.569
O 2.621 -2.959 2.437 1.492 -0.800 -5.487
O 2.136 -2.939 3.637 -2.464 0.890 4.565
H 3.323 -2.671 -0.059 4.371 -2.542 -0.395
H 2.257 -1.768 -1.790 1.224 -0.366 -1.600
H 0.059 -1.219 -1.881 -1.113 0.405 -1.304
H 0.013 -1.399 -0.143 -2.521 -1.108 1.597
H 1.260 0.954 -1.446 -0.672 -0.855 1.438
H 1.194 0.752 0.235 1.165 -0.024 2.920
H -0.935 0.631 1.486 -1.966 1.536 -2.573
H -3.155 1.672 1.444 -2.337 -0.117 3.417
H -4.163 2.989 -0.350 -0.306 0.440 -0.439
H -2.802 3.016 -2.600 0.419 0.423 -0.028
H -0.543 1.946 -2.719 -0.705 0.204 1.070
H 1.454 -2.239 3.478 -0.239 -0.096 1.248

CCCSSCc1ccc([N+](=O)[O-])cc1:

Energy above the relaxed shape: 0.587 eV

28
positions, forces
C 0.515 -2.592 -1.882 -0.723 0.122 -1.118
C -0.294 -1.401 -2.523 4.899 2.377 8.114
C -1.222 -0.853 -1.388 -0.225 -0.382 -1.257
S -2.153 0.617 -1.920 -0.102 0.093 0.081
S -0.725 2.024 -2.249 0.004 -0.029 0.008
C -0.561 2.834 -0.619 -0.010 0.001 -0.003
C -0.107 1.885 0.442 -0.032 0.018 -0.013
C -1.007 1.415 1.397 0.015 -0.006 0.009
C -0.616 0.469 2.337 0.011 0.003 -0.009
C 0.688 0.005 2.303 -0.012 0.013 0.001
N 1.109 -0.999 3.286 0.005 -0.028 0.026
O 0.279 -1.382 4.097 0.008 0.008 -0.013
O 2.266 -1.393 3.233 -0.012 0.005 -0.005
C 1.614 0.460 1.374 0.010 0.020 -0.021
C 1.205 1.403 0.444 0.016 -0.041 0.023
H 1.232 -2.959 -2.614 0.065 -0.123 0.064
H 1.060 -2.350 -0.969 -0.184 0.364 -0.126
H -0.173 -3.406 -1.652 0.059 -0.098 0.047
H 0.478 -0.580 -2.650 -0.972 -0.830 -0.490
H -0.760 -1.619 -3.333 -3.018 -1.420 -5.137
H -0.734 -0.640 -0.437 0.276 -0.124 -0.280
H -2.011 -1.586 -1.200 -0.072 0.049 0.099
H 0.171 3.624 -0.792 0.008 -0.001 0.003
H -1.515 3.290 -0.363 0.001 0.003 0.008
H -2.024 1.782 1.398 -0.005 -0.002 -0.006
H -1.299 0.088 3.080 -0.007 -0.002 0.003
H 2.621 0.075 1.390 -0.010 0.005 0.001
H 1.903 1.756 -0.303 0.009 0.006 -0.008

CN(C)/C=C/[C@@H](O)[C@H]1CO1:

Energy above the relaxed shape: 0.354 eV

23
positions, forces
C 1.792 1.920 -0.819 -3.575 2.101 -4.016
N 1.272 0.854 -1.644 -0.120 -0.100 -0.115
C 2.224 0.331 -2.604 0.001 -0.009 -0.002
C 0.487 -0.091 -1.010 0.038 0.024 -0.006
C 0.021 -0.052 0.247 -0.011 0.008 -0.005
C -0.918 -1.094 0.769 -0.012 0.031 0.032
O -0.345 -1.867 1.812 0.014 0.000 0.016
C -2.201 -0.451 1.251 0.011 0.016 -0.032
C -3.002 -1.031 2.322 -0.020 -0.022 0.028
O -2.125 0.082 2.578 -0.003 -0.005 -0.005
H 0.971 2.444 -0.332 -0.060 0.049 -0.093
H 2.394 1.595 -0.138 3.809 -2.100 4.302
H 2.326 2.627 -1.450 -0.083 0.042 -0.061
H 2.570 1.137 -3.248 0.001 0.006 -0.007
H 1.739 -0.421 -3.223 0.003 -0.002 0.005
H 3.095 -0.127 -2.121 0.005 -0.009 -0.010
H 0.213 -0.924 -1.650 0.000 0.000 0.001
H 0.289 0.746 0.929 -0.007 -0.010 -0.004
H -1.159 -1.797 -0.030 -0.003 -0.013 -0.017
H -0.303 -1.288 2.581 -0.005 -0.012 -0.013
H -2.685 0.208 0.537 0.007 -0.008 0.010
H -2.682 -1.965 2.763 -0.007 0.016 -0.005
H -4.055 -0.792 2.386 0.015 -0.003 0.000